**Reaction enthalpies from bond strengths (computed, isolated molecules, 298.15 K, bond dissociation enthalpies in kJ/mol, ±1.9 kJ/mol)**

CCc1c[nH]c(F)n1 + hydrogen ([H][H]) -> methane (C) + Cc1c[nH]c(F)n1: ΔH -53 kJ/mol
  broken: C-C in CCc1c[nH]c(F)n1 328, H-H in hydrogen ([H][H]) 435
  formed: C-H in methane (C) 438, C-H in Cc1c[nH]c(F)n1 378